## Conformers, computed (isolated molecules, atoms numbered as in the SMILES, hydrogens last, ±0.4 kJ/mol)

### C=COC/C=C\OC(C)=O

conformer,shape,ΔE (kJ/mol)
1,C1-C2-O3-C4 1°; C2-O3-C4-C5 77°; O3-C4-C5-C6 -130°; C5-C6-O7-C8 -179°; C6-O7-C8-C9 -180°,0.00
2,C1-C2-O3-C4 0°; C2-O3-C4-C5 179°; O3-C4-C5-C6 129°; C5-C6-O7-C8 -178°; C6-O7-C8-C9 179°,0.17
3,C1-C2-O3-C4 -1°; C2-O3-C4-C5 -178°; O3-C4-C5-C6 -134°; C5-C6-O7-C8 180°; C6-O7-C8-C9 -179°,0.19
4,C1-C2-O3-C4 0°; C2-O3-C4-C5 79°; O3-C4-C5-C6 126°; C5-C6-O7-C8 -178°; C6-O7-C8-C9 179°,3.99
5,C1-C2-O3-C4 -173°; C2-O3-C4-C5 71°; O3-C4-C5-C6 -122°; C5-C6-O7-C8 -179°; C6-O7-C8-C9 -180°,7.05

### N#C[C@@H]1CC[C@H](Cl)C1

conformer,shape,ΔE (kJ/mol)
1,differs in other angles,0.00
2,differs in other angles,1.94

### C1C[C@@H]2CC[C@@]23CCO[C@H]3C1

conformer,shape,ΔE (kJ/mol)
1,differs in other angles,0.00
2,differs in other angles,0.36
3,differs in other angles,13.31
4,differs in other angles,18.13
5,differs in other angles,20.31

### NS(=O)(=O)[C@@H]1CCCCC[C@@H](/C=C/C2CCCCC2)C1

conformer,shape,ΔE (kJ/mol)
1,H21-N1-S2-O3 -3°; N1-S2-C5-C6 67°; C10-C11-C12-C13 -114°; C12-C13-C14-C15 116°; C13 on C14 equatorial,0.00
2,H21-N1-S2-O3 -129°; N1-S2-C5-C6 66°; C10-C11-C12-C13 -116°; C12-C13-C14-C15 -3°; C13 on C14 equatorial,0.33
3,H21-N1-S2-O3 174°; N1-S2-C5-C6 -174°; C10-C11-C12-C13 10°; C12-C13-C14-C15 114°; C13 on C14 equatorial,1.10
4,H21-N1-S2-O3 -128°; N1-S2-C5-C6 67°; C10-C11-C12-C13 148°; C12-C13-C14-C15 136°; C13 on C14 axial,3.74

### NS(=O)(=O)[C@@H]1CCCCC[C@H](/C=C/C2CCCCC2)C1

conformer,shape,ΔE (kJ/mol)
1,H21-N1-S2-O3 -130°; N1-S2-C5-C6 -177°; C10-C11-C12-C13 -126°; C12-C13-C14-C15 -121°; C13 on C14 equatorial,0.00
2,H21-N1-S2-O3 -4°; N1-S2-C5-C6 -61°; C10-C11-C12-C13 129°; C12-C13-C14-C15 -114°; C13 on C14 equatorial,0.90
3,H21-N1-S2-O3 -2°; N1-S2-C5-C6 65°; C10-C11-C12-C13 123°; C12-C13-C14-C15 124°; C13 on C14 equatorial,1.37
4,H21-N1-S2-O3 -125°; N1-S2-C5-C6 65°; C10-C11-C12-C13 -2°; C12-C13-C14-C15 121°; C13 on C14 equatorial,3.06
5,H21-N1-S2-O3 -2°; N1-S2-C5-C6 63°; C10-C11-C12-C13 123°; C12-C13-C14-C15 4°; C13 on C14 equatorial,4.85

### NS(=O)(=O)[C@@H]1CCCCC[C@H](/C=C\C2CCCCC2)C1

conformer,shape,ΔE (kJ/mol)
1,H21-N1-S2-O3 -6°; N1-S2-C5-C6 -59°; C10-C11-C12-C13 90°; C12-C13-C14-C15 113°; C13 on C14 equatorial,0.00
2,H21-N1-S2-O3 -130°; N1-S2-C5-C6 -177°; C10-C11-C12-C13 152°; C12-C13-C14-C15 115°; C13 on C14 equatorial,1.56
3,H21-N1-S2-O3 -2°; N1-S2-C5-C6 65°; C10-C11-C12-C13 97°; C12-C13-C14-C15 112°; C13 on C14 equatorial,4.27
4,H21-N1-S2-O3 0°; N1-S2-C5-C6 66°; C10-C11-C12-C13 123°; C12-C13-C14-C15 -118°; C13 on C14 equatorial,7.00
5,H21-N1-S2-O3 127°; N1-S2-C5-C6 -171°; C10-C11-C12-C13 126°; C12-C13-C14-C15 -137°; C13 on C14 equatorial,9.46